Calculated bonds broken and formed (isolated molecules, 298.15 K, bond dissociation enthalpies in kcal/mol, machine-learned potential, ±0.7 kcal/mol)

OCNc1nnc(SC(F)F)cc1C(F)(F)F + Cl → OCNc1nnc(SC(F)F)c(Cl)c1C(F)(F)F + [H][H]
Broken: C-H in OCNc1nnc(SC(F)F)cc1C(F)(F)F 113.6, Cl-H in Cl 103.0
Formed: C-Cl in OCNc1nnc(SC(F)F)c(Cl)c1C(F)(F)F 90.8, H-H in [H][H] 104.1
ΔH = 216.6 - 194.9 = 21.7 kcal/mol